**Computed bond dissociation enthalpies (gas phase, 298.15 K, machine-learned potential, ±0.5 kcal/mol)**

CN=C(CN(C)C)C(F)(F)F

| bond | radicals formed | bond dissociation enthalpy (kcal/mol) |
| --- | --- | --- |
| C-N | [CH3] + CN(C)CC(=[N])C(F)(F)F | 74.2 |
| C-C | CN=[C]C(F)(F)F + [CH2]N(C)C | 80.9 |
| C-N | [CH2]C(=NC)C(F)(F)F + C[N]C | 68.8 |
| C-N | C[N]CC(=NC)C(F)(F)F + [CH3] | 79.7 |
| C-C | CN=[C]CN(C)C + F[C](F)F | 90.4 |
| C-F | CN=C(CN(C)C)[C](F)F + [F] | 117.6 |
| C-H | [CH2]N=C(CN(C)C)C(F)(F)F + [H] | 87.1 |
| C-H | CN=C([CH]N(C)C)C(F)(F)F + [H] | 83.2 |
| C-H | [CH2]N(C)CC(=NC)C(F)(F)F + [H] | 93.8 |

Nc1ccc2c(O)c[nH]c2c1

| bond | radicals formed | bond dissociation enthalpy (kcal/mol) |
| --- | --- | --- |
| C-N | [NH2] + Oc1c[nH]c2c[c]ccc12 | 103.2 |
| C-O | Nc1ccc2[c]c[nH]c2c1 + [OH] | 112.7 |
| N-H | [NH]c1ccc2c(O)c[nH]c2c1 + [H] | 87.0 |
| C-H | Nc1[c]cc2c(O)c[nH]c2c1 + [H] | 113.7 |
| C-H | Nc1c[c]c2c(O)c[nH]c2c1 + [H] | 112.5 |
| O-H | Nc1ccc2c([O])c[nH]c2c1 + [H] | 73.5 |
| C-H | Nc1ccc2c(O)[c][nH]c2c1 + [H] | 109.9 |
| N-H | Nc1ccc2c(c1)[N]C=C2O + [H] | 81.1 |
| C-H | Nc1[c]c2[nH]cc(O)c2cc1 + [H] | 114.4 |

N#Cc1oc(N)cc1CN

| bond | radicals formed | bond dissociation enthalpy (kcal/mol) |
| --- | --- | --- |
| C-C | [C]#N + NCc1[c]oc(N)c1 | 142.6 |
| C-N | N#Cc1o[c]cc1CN + [NH2] | 113.3 |
| C-C | N#Cc1[c]cc(N)o1 + [CH2]N | 104.4 |
| C-N | [CH2]c1cc(N)oc1C#N + [NH2] | 72.6 |
| N-H | N#Cc1oc([NH])cc1CN + [H] | 80.8 |
| C-H | N#Cc1oc(N)[c]c1CN + [H] | 121.4 |
| C-H | N#Cc1oc(N)cc1[CH]N + [H] | 79.7 |
| N-H | N#Cc1oc(N)cc1C[NH] + [H] | 100.6 |

O=S(=O)(c1ccccn1)C1CCOC1

| bond | radicals formed | bond dissociation enthalpy (kcal/mol) |
| --- | --- | --- |
| C-S | O=[S](=O)C1CCOC1 + [c]1ccccn1 | 76.5 |
| C-S | O=[S](=O)c1ccccn1 + [CH]1CCOC1 | 71.6 |
| C-H | O=S(=O)(c1[c]cccn1)C1CCOC1 + [H] | 115.8 |
| C-H | O=S(=O)(c1c[c]ccn1)C1CCOC1 + [H] | 112.5 |
| C-H | O=S(=O)(c1cc[c]cn1)C1CCOC1 + [H] | 113.9 |
| C-H | O=S(=O)(c1ccc[c]n1)C1CCOC1 + [H] | 108.7 |
| C-H | O=S(=O)([C]1CCOC1)c1ccccn1 + [H] | 97.9 |
| C-H | O=S(=O)(c1ccccn1)C1[CH]COC1 + [H] | 97.9 |
| C-H | O=S(=O)(c1ccccn1)C1C[CH]OC1 + [H] | 95.3 |
| C-H | O=S(=O)(c1ccccn1)C1[CH]OCC1 + [H] | 91.8 |

O=C(CCF)SCO

| bond | radicals formed | bond dissociation enthalpy (kcal/mol) |
| --- | --- | --- |
| C-C | O=[C]SCO + [CH2]CF | 84.7 |
| C-C | [CH2]C(=O)SCO + [CH2]F | 85.9 |
| C-F | [CH2]CC(=O)SCO + [F] | 112.2 |
| C-S | O=[C]CCF + OC[S] | 77.1 |
| C-S | O=C([S])CCF + [CH2]O | 76.8 |
| C-O | [CH2]SC(=O)CCF + [OH] | 90.2 |
| C-H | O=C([CH]CF)SCO + [H] | 94.1 |
| C-H | O=C(C[CH]F)SCO + [H] | 100.4 |
| C-H | O=C(CCF)S[CH]O + [H] | 92.5 |
| O-H | [O]CSC(=O)CCF + [H] | 108.1 |

C=C(COC)COC=CCc1ccccc1

| bond | radicals formed | bond dissociation enthalpy (kcal/mol) |
| --- | --- | --- |
| C-C | C=[C]COC=CCc1ccccc1 + [CH2]OC | 96.8 |
| C-O | [CH2]C(=C)COC=CCc1ccccc1 + C[O] | 72.3 |
| C-O | C=C(C[O])COC=CCc1ccccc1 + [CH3] | 82.9 |
| C-C | C=[C]COC + [CH2]OC=CCc1ccccc1 | 98.6 |
| C-O | [CH2]C(=C)COC + [O]C=CCc1ccccc1 | 48.9 |
| C-O | C=C(C[O])COC + [CH]=CCc1ccccc1 | 100.8 |
| C-C | [CH]=COCC(=C)COC + [CH2]c1ccccc1 | 89.9 |
| C-C | [CH2]C=COCC(=C)COC + [c]1ccccc1 | 87.6 |
| C-H | [CH]=C(COC)COC=CCc1ccccc1 + [H] | 111.9 |
| C-H | C=C([CH]OC)COC=CCc1ccccc1 + [H] | 83.1 |
| C-H | [CH2]OCC(=C)COC=CCc1ccccc1 + [H] | 96.8 |
| C-H | C=C([CH]OC=CCc1ccccc1)COC + [H] | 84.3 |
| C-H | C=C(COC)CO[C]=CCc1ccccc1 + [H] | 109.3 |
| C-H | C=C(COC)COC=[C]Cc1ccccc1 + [H] | 110.2 |
| C-H | C=C(COC)COC=C[CH]c1ccccc1 + [H] | 80.3 |
| C-H | C=C(COC)COC=CCc1[c]cccc1 + [H] | 112.3 |
| C-H | C=C(COC)COC=CCc1c[c]ccc1 + [H] | 112.2 |
| C-H | C=C(COC)COC=CCc1cc[c]cc1 + [H] | 112.6 |

CN(C)c1ccccc1C#N

| bond | radicals formed | bond dissociation enthalpy (kcal/mol) |
| --- | --- | --- |
| C-N | [CH3] + C[N]c1ccccc1C#N | 70.9 |
| C-N | C[N]C + N#Cc1[c]cccc1 | 96.2 |
| C-C | CN(C)c1[c]cccc1 + [C]#N | 132.3 |
| C-H | [CH2]N(C)c1ccccc1C#N + [H] | 95.8 |
| C-H | CN(C)c1[c]cccc1C#N + [H] | 112.5 |
| C-H | CN(C)c1c[c]ccc1C#N + [H] | 112.4 |
| C-H | CN(C)c1cc[c]cc1C#N + [H] | 114.1 |
| C-H | CN(C)c1ccc[c]c1C#N + [H] | 113.9 |

CN(C=C[N+](=O)[O-])CBr

| bond | radicals formed | bond dissociation enthalpy (kcal/mol) |
| --- | --- | --- |
| C-N | [CH3] + O=[N+]([O-])C=C[N]CBr | 78.4 |
| C-N | C[N]CBr + [CH]=C[N+](=O)[O-] | 104.8 |
| C-N | C[N]C=C[N+](=O)[O-] + [CH2]Br | 76.3 |
| C-Br | [CH2]N(C)C=C[N+](=O)[O-] + [Br] | 63.3 |
| C-H | [CH2]N(C=C[N+](=O)[O-])CBr + [H] | 95.2 |
| C-H | CN([C]=C[N+](=O)[O-])CBr + [H] | 109.5 |
| C-H | CN(C=[C][N+](=O)[O-])CBr + [H] | 117.6 |
| C-H | CN([CH]Br)C=C[N+](=O)[O-] + [H] | 95.8 |
| C-N | [CH]=CN(C)CBr + O=[N+][O-] | 74.2 |